Computed geometry (isolated molecules, Å, at the energy minimum)

**CS(=O)(=O)c1cnccc1/N=N/c1cc(C(F)(F)F)nnn1, C10H7F3N6O2S**

Rotational constants (GHz): 0.485, 0.147, 0.118

29
CS(=O)(=O)c1cnccc1/N=N/c1cc(C(F)(F)F)nnn1
C 1.56 2.54 -3.52
C -0.94 -1.17 3.56
C 0.51 1.47 -3.33
C -0.84 0.04 -2.13
C -2.45 -2.52 2.51
C 0.14 1.02 -2.08
C -2.06 -2.09 1.25
H 3.00 0.49 1.72
H -0.52 -0.79 4.49
H 0.54 1.39 -1.15
N -1.91 -2.08 3.65
F 1.04 3.61 -4.11
H -3.23 -3.27 2.62
N -0.01 1.00 -4.46
O 0.41 1.57 1.37
H 2.47 -1.05 2.45
N -1.41 -0.52 -0.94
H 2.00 -0.64 0.76
C -0.47 -0.68 2.35
N -0.94 0.07 -4.41
C -1.05 -1.14 1.17
N -0.54 -0.66 -0.06
F 2.57 2.10 -4.26
N -1.38 -0.41 -3.26
S 0.78 0.58 2.34
F 2.06 2.92 -2.34
O 1.00 0.95 3.71
H -2.53 -2.47 0.35
C 2.21 -0.26 1.75

**C[Si](C)(C)CN(C=O)CB(O)O, C6H16BNO3Si**

Rotational constants (GHz): 1.083, 0.574, 0.462

28
C[Si](C)(C)CN(C=O)CB(O)O
H 1.11 0.41 -2.91
C -1.46 0.09 1.80
H 2.20 2.24 0.05
C 1.50 1.43 0.29
H 3.37 -0.19 -0.43
H -1.96 1.05 1.93
C -0.44 -1.98 -0.24
O 2.03 0.16 2.42
N 0.89 0.98 -0.96
H -3.70 -1.32 -0.09
H -0.82 0.72 -2.10
O 3.25 -0.46 0.50
B 2.31 0.31 1.09
H -0.90 -2.80 0.32
H -0.47 0.15 2.25
C -0.57 0.93 -1.06
H -3.15 -0.87 -1.71
C -3.14 -0.57 -0.66
H -3.69 0.37 -0.58
H 0.59 -1.89 0.11
C 1.67 0.65 -2.00
H 2.61 -0.50 2.81
H 0.71 1.86 0.91
Si -1.40 -0.40 0.00
H -0.97 1.93 -0.84
H -2.04 -0.65 2.36
H -0.41 -2.27 -1.29
O 2.90 0.60 -1.96

**NCc1nc(-c2ccccc2)c[nH]1, C10H11N3**

Rotational constants (GHz): 2.883, 0.377, 0.337

24
NCc1nc(-c2ccccc2)c[nH]1
N 0.37 -3.39 -2.89
C -0.77 2.26 2.98
H 0.48 -3.76 -3.83
H 1.07 -3.83 -2.31
H 1.50 1.85 -0.11
H -1.31 -2.85 -1.14
C 0.08 -1.36 -1.61
C 1.04 3.06 1.61
H -1.87 -1.46 0.95
C -1.14 -1.18 0.21
H 0.36 4.04 3.40
C -0.29 -0.11 0.10
C -0.12 1.03 1.00
H 1.60 -1.61 -3.04
H -1.72 0.47 2.33
H 1.82 3.78 1.41
C -0.94 1.19 2.13
H -1.41 2.37 3.85
C 0.23 3.21 2.73
C 0.57 -1.94 -2.89
N -0.89 -1.97 -0.89
C 0.87 1.98 0.76
N 0.48 -0.25 -1.04
H -0.02 -1.52 -3.72

**C=C[C@@H]1CO[C@@H]([N+](=O)[O-])C1, C6H9NO3**

Rotational constants (GHz): 2.633, 0.854, 0.796

19
C=C[C@@H]1CO[C@@H]([N+](=O)[O-])C1
H -1.37 0.73 -2.81
H -1.17 -0.16 1.52
H 0.98 0.06 2.68
C -0.41 0.43 0.99
H 0.21 -2.22 -0.17
H -2.87 -0.35 -2.71
O 1.39 -1.05 1.03
H 1.49 -1.31 -1.01
C 0.94 0.12 1.60
H -2.10 -1.25 -0.58
O 1.85 2.23 2.02
H -0.68 1.48 1.05
N 1.88 1.28 1.26
O 2.55 1.20 0.24
C -0.23 -0.09 -0.45
C -1.94 -0.01 -2.27
H 0.26 0.68 -1.04
C 0.73 -1.26 -0.24
C -1.51 -0.50 -1.11

**C=C[C@@H]1CO[C@H]([N+](=O)[O-])C1, C6H9NO3**

Rotational constants (GHz): 2.992, 0.783, 0.743

19
C=C[C@@H]1CO[C@H]([N+](=O)[O-])C1
O -2.60 2.14 -1.53
N -1.49 1.64 -1.63
H 1.49 -2.01 2.42
C 1.25 -0.19 1.39
C -1.02 0.17 0.31
C 0.79 -0.48 -1.07
H 0.04 -1.70 0.52
C 0.28 -0.65 0.35
H 1.41 -1.30 -1.42
H -2.36 -0.24 -1.43
H 1.33 0.46 -1.19
H -0.84 1.19 0.66
H 1.54 0.86 1.34
H -1.81 -0.26 0.92
H 2.47 -0.58 3.06
O -0.39 -0.47 -1.88
C 1.76 -0.96 2.34
C -1.39 0.18 -1.18
O -0.48 2.20 -1.98

**O=C1NC(=O)[C@@H](c2ccncc2)N1, C8H7N3O2**

Rotational constants (GHz): 1.784, 0.535, 0.447

20
O=C1NC(=O)[C@@H](c2ccncc2)N1
C -1.69 0.85 2.04
H 0.40 3.32 2.16
C 0.71 0.00 -1.82
N -1.18 2.02 2.40
O 0.98 1.11 -2.21
H 1.94 -0.53 -0.17
C 0.87 -0.54 -0.39
H -0.01 -0.99 -3.54
C 0.70 1.56 0.97
O -0.33 -3.27 -2.24
C 0.03 -2.21 -1.81
N 0.19 -1.03 -2.56
H 1.64 1.89 0.56
N 0.35 -1.88 -0.52
C 0.15 0.34 0.60
H -1.55 -0.96 0.89
C -1.08 -0.02 1.15
C -0.00 2.36 1.86
H -2.64 0.59 2.48
H 0.52 -2.61 0.14